## Calculated proton affinities (isolated molecules, 298.15 K, ±0.5 kcal/mol)

### CC1CC1C=Nc1ccc(C(F)F)cn1

ion formed: atom, proton affinity (kcal/mol)
CC1CC1C=Nc1ccc(C(F)F)c[nH+]1: N, 227.1
CC1CC1C=[NH+]c1ccc(C(F)F)cn1: N, 223.9

### NCC(F)(F)c1cnon1

[NH3+]CC(F)(F)c1cnon1: N, 209.0
NCC(F)(F)c1cno[nH+]1: N, 188.1
NCC(F)(F)c1c[nH+]on1: N, 187.5

### C#Cc1c[nH]c2cc(OC(C)=O)ccc12

C#Cc1c[nH]c2cc(OC(C)=[OH+])ccc12: O, 204.6
C#Cc1c[nH]c2cc([OH+]C(C)=O)ccc12: O, 185.4

### O=CC1CSC(O)C1

O=CC1CSC([OH2+])C1: O, 204.6
O=CC1C[SH+]C(O)C1: S, 199.5

### NC(=O)C(N)C(=O)NCC1CC1

NC(=O)C(N)C(=[OH+])NCC1CC1: O, 221.3
NC(=O)C([NH3+])C(=O)NCC1CC1: N, 219.2